Calculated reaction enthalpies from bond strengths (gas phase, 298.15 K, bond dissociation enthalpies in kcal/mol, ±0.5 kcal/mol)

O=C(O)c1cc(CO)on1 + N (ammonia) -> NO (hydroxylamine) + O=Cc1cc(CO)on1
Broken: O-C in O=C(O)c1cc(CO)on1 109.6, N-H in N (ammonia) 107.2
Formed: O-N in NO (hydroxylamine) 63.6, C-H in O=Cc1cc(CO)on1 93.0
ΔH = 216.8 - 156.6 = 60.2 kcal/mol